## Bond strengths (calculated, isolated molecules, 298.15 K, ±0.6 kcal/mol)

### O=C(O)CC(=O)Cc1cccs1

bond  radicals formed                               bond dissociation enthalpy (kcal/mol)
C-H   O=C(O)CC(=O)Cc1cc[c]s1 + hydrogen atom, [H]   117.7
C-H   O=C(O)CC(=O)Cc1[c]ccs1 + hydrogen atom, [H]   116.0
C-H   O=C(O)CC(=O)Cc1c[c]cs1 + hydrogen atom, [H]   115.5
O-H   [O]C(=O)CC(=O)Cc1cccs1 + hydrogen atom, [H]   110.4
C-O   O=[C]CC(=O)Cc1cccs1 + hydroxyl radical, [OH]  109.1
C-C   [CH2]C(=O)CC(=O)O + [c]1cccs1                 102.8
C-H   O=C(O)[CH]C(=O)Cc1cccs1 + hydrogen atom, [H]  92.5
C-C   O=[C]O + [CH2]C(=O)Cc1cccs1                   86.2
C-H   O=C(O)CC(=O)[CH]c1cccs1 + hydrogen atom, [H]  81.2
C-C   [CH2]C(=O)O + O=[C]Cc1cccs1                   80.1
C-C   O=[C]CC(=O)O + [CH2]c1cccs1                   71.0

### CC(=O)CC(=O)c1cccc(S)c1

bond  radicals formed                                   bond dissociation enthalpy (kcal/mol)
C-H   CC(=O)CC(=O)c1[c]ccc(S)c1 + hydrogen atom, [H]    113.6
C-H   CC(=O)CC(=O)c1cc[c]c(S)c1 + hydrogen atom, [H]    113.2
C-H   CC(=O)CC(=O)c1c[c]cc(S)c1 + hydrogen atom, [H]    112.8
C-H   CC(=O)CC(=O)c1[c]c(S)ccc1 + hydrogen atom, [H]    112.8
C-C   CC(=O)C[C]=O + Sc1c[c]ccc1                        99.0
C-H   [CH2]C(=O)CC(=O)c1cccc(S)c1 + hydrogen atom, [H]  96.0
C-H   CC(=O)[CH]C(=O)c1cccc(S)c1 + hydrogen atom, [H]   92.6
C-S   CC(=O)CC(=O)c1c[c]ccc1 + sulfanyl radical, [SH]   87.8
C-C   methyl radical, [CH3] + O=[C]CC(=O)c1cccc(S)c1    86.1
S-H   CC(=O)CC(=O)c1cccc([S])c1 + hydrogen atom, [H]    81.5
C-C   [CH2]C(C)=O + O=[C]c1cccc(S)c1                    78.3
C-C   acetyl radical, C[C]=O + [CH2]C(=O)c1cccc(S)c1    77.5